Geometry (computed, isolated molecules, Å, at the energy minimum):

O=C(OCc1ccccc1)[C@@H](O)c1ccccc1, C15H14O3

32
C15H14O3
O -1.701 0.624 -2.056
C -1.647 -0.375 -1.382
O -2.099 -0.484 -0.135
C -2.449 0.763 0.500
C -1.219 1.558 0.839
C -1.191 2.931 0.616
C -0.063 3.674 0.947
C 1.050 3.043 1.490
C 1.031 1.667 1.702
C -0.101 0.927 1.383
C -0.995 -1.659 -1.870
O -0.724 -1.539 -3.239
C 0.254 -1.886 -1.042
C 0.213 -2.706 0.082
C 1.337 -2.850 0.887
C 2.510 -2.172 0.571
C 2.555 -1.355 -0.555
C 1.430 -1.212 -1.360
H -2.988 0.457 1.393
H -3.111 1.330 -0.151
H -2.048 3.417 0.169
H -0.049 4.740 0.768
H 1.931 3.618 1.739
H 1.897 1.168 2.113
H -0.107 -0.144 1.537
H -1.691 -2.484 -1.698
H -0.937 -0.627 -3.476
H -0.702 -3.230 0.328
H 1.301 -3.495 1.753
H 3.386 -2.286 1.193
H 3.465 -0.829 -0.807
H 1.461 -0.584 -2.239

Rotational constants (GHz): 0.576, 0.379, 0.282

OCCC#C[C@@H]1CO1, C6H8O2

16
C6H8O2
O 1.843 -0.606 -1.776
C 0.718 -1.419 -2.032
C -0.594 -0.670 -1.803
C -0.684 -0.211 -0.419
C -0.660 0.151 0.733
C -0.660 0.582 2.109
C -0.139 1.900 2.487
O 0.622 0.720 2.735
H 1.797 -0.327 -0.857
H 0.735 -2.320 -1.414
H 0.788 -1.716 -3.076
H -0.642 0.186 -2.476
H -1.435 -1.326 -2.033
H -1.410 0.129 2.745
H 0.253 2.541 1.709
H -0.531 2.387 3.370

Rotational constants (GHz): 4.758, 0.905, 0.815

CC(=O)/C=C(/Cl)n1c(S)nnc1Cl, C6H5Cl2N3OS

18
C6H5Cl2N3OS
C 1.638 -0.955 -0.411
C 0.635 -1.290 -1.479
O 0.795 -2.234 -2.227
C -0.587 -0.462 -1.702
C -1.094 0.494 -0.919
Cl -2.515 1.362 -1.365
N -0.573 0.854 0.337
C -0.784 0.235 1.544
S -1.715 -1.231 1.667
N -0.183 0.879 2.506
N 0.447 1.982 1.939
C 0.192 1.948 0.671
Cl 0.732 3.038 -0.503
H 1.224 -1.142 0.580
H 2.508 -1.587 -0.558
H 1.929 0.094 -0.459
H -1.113 -0.700 -2.616
H -1.539 -1.283 2.993

Rotational constants (GHz): 0.576, 0.504, 0.447